**Conformers, computed (isolated molecules, atoms numbered as in the SMILES, hydrogens last, from a machine-learned potential, ±0.1 kcal/mol)**

C#C[C@@H]1C=CCC[C@@H]1[S@@](C)=O

conformer  shape               relative energy (kcal/mol)
1          C7-C8-S9-C10 73°    0.00
2          C7-C8-S9-C10 -42°   0.75
3          C7-C8-S9-C10 -166°  2.69
4          C7-C8-S9-C10 -82°   2.77
5          C7-C8-S9-C10 147°   4.59

C#C[C@@H]1C=CCC[C@@H]1[S@](C)=O

conformer  shape              relative energy (kcal/mol)
1          C7-C8-S9-C10 178°  0.00
2          C7-C8-S9-C10 -52°  2.19
3          C7-C8-S9-C10 86°   2.22
4          C7-C8-S9-C10 -96°  5.76

C#C[C@@H]1C=CCC[C@@H]1c1ccc(C#N)cc1

conformer  shape              relative energy (kcal/mol)
1          C7-C8-C9-C10 -30°  0.00
2          C7-C8-C9-C10 88°   1.09
3          C7-C8-C9-C10 56°   2.05
4          C7-C8-C9-C10 -59°  5.57

C#C[C@@H]1C=CCC[C@@H]1c1ccc(N)cc1

conformer  shape                                    relative energy (kcal/mol)
1          C7-C8-C9-C10 -30°; C11-C12-N13-H27 -27°  0.00
2          C7-C8-C9-C10 85°; C11-C12-N13-H27 156°   1.21
3          C7-C8-C9-C10 88°; C11-C12-N13-H27 -28°   1.30
4          C7-C8-C9-C10 55°; C11-C12-N13-H27 156°   2.09

C#C[C@@H]1C=CCC[C@H]1c1ccc(N)cc1

conformer  shape                                      relative energy (kcal/mol)
1          C7-C8-C9-C10 -122°; C11-C12-N13-H27 -155°  0.00
2          C7-C8-C9-C10 -122°; C11-C12-N13-H27 28°    0.07
3          C7-C8-C9-C10 99°; C11-C12-N13-H27 27°      0.85
4          C7-C8-C9-C10 170°; C11-C12-N13-H27 -157°   3.20

C#C[C@@H]1CCC=C[C@@H]1C#CC

conformer  shape                    relative energy (kcal/mol)
1          differs in other angles  0.00
2          differs in other angles  0.37